Bond lengths and angles, computed (gas phase, atoms numbered as in the SMILES, hydrogens last)

**NC(=O)CNC(=O)NCF**

bond: length (Å)
N1-C2: 1.352
C2=O3: 1.217
C2-C4: 1.527
C4-N5: 1.452
N5-C6: 1.362
C6=O7: 1.222
C6-N8: 1.380
N8-C9: 1.405
C9-F10: 1.400

angle: value (degrees)
N1-C2-O3: 124.2
N1-C2-C4: 114.4
O3-C2-C4: 121.5
C2-C4-N5: 113.4
C4-N5-C6: 119.9
N5-C6-O7: 123.8
N5-C6-N8: 115.1
O7-C6-N8: 121.1
C6-N8-C9: 124.8
N8-C9-F10: 111.9

**C#C/C=C\[C@@H](OC=C)C(C)(C)C**

bond: length (Å)
C1#C2: 1.208
C2-C3: 1.426
C3=C4: 1.340
C4-C5: 1.498
C5-O6: 1.429
O6-C7: 1.356
C7=C8: 1.334
C5-C9: 1.541
C9-C10: 1.528
C9-C11: 1.527
C9-C12: 1.527

angle: value (degrees)
C1-C2-C3: 179.0
C2-C3-C4: 123.7
C3-C4-C5: 125.3
C4-C5-O6: 108.9
C4-C5-C9: 113.9
O6-C5-C9: 107.1
C5-O6-C7: 117.1
O6-C7-C8: 128.5
C5-C9-C10: 108.3
C5-C9-C11: 108.7
C5-C9-C12: 111.1
C10-C9-C11: 109.0
C10-C9-C12: 109.7
C11-C9-C12: 109.9

**CC(=O)N(C)[C@@H]1CNC[C@H]1F**

bond: length (Å)
C1-C2: 1.511
C2=O3: 1.225
C2-N4: 1.360
N4-C5: 1.451
N4-C6: 1.457
C6-C7: 1.548
C7-N8: 1.461
N8-C9: 1.467
C9-C10: 1.520
C10-F11: 1.405
C10-C6: 1.538

angle: value (degrees)
C1-C2-O3: 121.0
C1-C2-N4: 118.2
O3-C2-N4: 120.8
C2-N4-C5: 124.4
C2-N4-C6: 118.7
C5-N4-C6: 116.4
N4-C6-C7: 115.2
N4-C6-C10: 116.0
C7-C6-C10: 104.1
C6-C7-N8: 106.2
C7-N8-C9: 103.5
N8-C9-C10: 106.2
C9-C10-F11: 108.7
C9-C10-C6: 104.6

**CCOc1cccc(C(=O)Oc2nnns2)c1**

bond: length (Å)
C1-C2: 1.507
C2-O3: 1.425
O3-C4: 1.353
C4:C5: 1.400
C5:C6: 1.383
C6:C7: 1.393
C7:C8: 1.390
C8-C9: 1.473
C9=O10: 1.202
C9-O11: 1.374
O11-C12: 1.346
C12:N13: 1.303
N13:N14: 1.356
N14:N15: 1.279
N15:S16: 1.678
C8:C17: 1.400
C17:C4: 1.388
S16:C12: 1.705

angle: value (degrees)
C1-C2-O3: 107.4
C2-O3-C4: 117.3
O3-C4-C5: 115.8
O3-C4-C17: 124.5
C5-C4-C17: 119.7
C4-C5-C6: 120.4
C5-C6-C7: 120.6
C6-C7-C8: 118.6
C7-C8-C9: 121.9
C7-C8-C17: 121.6
C9-C8-C17: 116.5
C8-C9-O10: 126.4
C8-C9-O11: 111.8
O10-C9-O11: 121.8

**C/N=C(/CS(C)(=O)=O)c1cccs1**

bond: length (Å)
C1-N2: 1.451
N2=C3: 1.278
C3-C4: 1.513
C4-S5: 1.787
S5-C6: 1.762
S5=O7: 1.434
S5=O8: 1.436
C3-C9: 1.474
C9:C10: 1.377
C10:C11: 1.415
C11:C12: 1.367
C12:S13: 1.704
S13:C9: 1.727

angle: value (degrees)
C1-N2-C3: 121.3
N2-C3-C4: 115.0
N2-C3-C9: 129.1
C4-C3-C9: 115.9
C3-C4-S5: 114.1
C4-S5-C6: 104.4
C4-S5-O7: 106.6
C4-S5-O8: 108.3
C6-S5-O7: 108.4
C6-S5-O8: 108.3
O7-S5-O8: 119.8
C3-C9-C10: 125.9
C3-C9-S13: 123.7
C10-C9-S13: 110.3

**C/N=C(\CS(C)(=O)=O)c1cccs1**

bond: length (Å)
C1-N2: 1.451
N2=C3: 1.278
C3-C4: 1.511
C4-S5: 1.805
S5-C6: 1.765
S5=O7: 1.434
S5=O8: 1.434
C3-C9: 1.462
C9:C10: 1.375
C10:C11: 1.418
C11:C12: 1.367
C12:S13: 1.710
S13:C9: 1.722

angle: value (degrees)
C1-N2-C3: 120.4
N2-C3-C4: 124.5
N2-C3-C9: 118.1
C4-C3-C9: 117.4
C3-C4-S5: 115.2
C4-S5-C6: 105.4
C4-S5-O7: 106.9
C4-S5-O8: 107.8
C6-S5-O7: 108.3
C6-S5-O8: 107.6
O7-S5-O8: 120.0
C3-C9-C10: 128.9
C3-C9-S13: 119.6
C10-C9-S13: 111.5